# Geometry (calculated, gas phase, Å, at the energy minimum)

## CC[SiH2]OCC(F)(F)F, C4H9F3OSi

18
CC[SiH2]OCC(F)(F)F
C -0.0843 -0.2636 2.3789
C -1.1016 -0.6619 1.3050
Si -1.3421 0.6462 0.0116
O 0.0934 1.1691 -0.6206
C 0.6418 0.7708 -1.8373
C 1.5704 -0.4088 -1.6543
F 2.5628 -0.1443 -0.8072
F 0.9148 -1.4766 -1.1803
F 2.1109 -0.7530 -2.8273
H -0.3688 0.6681 2.8686
H -0.0009 -1.0291 3.1487
H 0.9038 -0.1172 1.9444
H -0.8009 -1.5939 0.8237
H -2.0789 -0.8509 1.7600
H -1.9627 1.8388 0.6169
H -2.1697 0.1490 -1.1112
H -0.1180 0.4713 -2.5638
H 1.2303 1.5860 -2.2558

Rotational constants (GHz): 2.248, 0.834, 0.739

## C=C[C@@H](S)C[C@@H](C=C)B(O)O, C7H13BO2S

24
C=C[C@@H](S)C[C@@H](C=C)B(O)O
C 1.2550 2.5322 1.0466
C 0.3372 1.6986 1.5336
C 0.5408 0.2227 1.6716
S 0.5192 -0.1375 3.4643
C -0.5397 -0.5663 0.9342
C -0.4983 -0.3374 -0.5810
C 0.7964 -0.7887 -1.1871
C 1.5046 -0.1038 -2.0881
B -1.7330 -0.9958 -1.3319
O -2.9066 -1.1564 -0.6635
O -1.6683 -1.3716 -2.6406
H 2.2224 2.1697 0.7251
H 1.0630 3.5917 0.9600
H -0.6281 2.0748 1.8575
H 1.5253 -0.0375 1.2824
H 0.3522 -1.4611 3.3526
H -1.5186 -0.2910 1.3273
H -0.4079 -1.6318 1.1424
H -0.5956 0.7404 -0.7692
H 1.1482 -1.7726 -0.8859
H 2.4116 -0.5060 -2.5160
H 1.1990 0.8859 -2.4036
H -3.5900 -1.5241 -1.2286
H -0.7885 -1.2346 -3.0021

Rotational constants (GHz): 1.274, 0.534, 0.444

## C=C[C@@H](S)C[C@H](C=C)B(O)O, C7H13BO2S

24
C=C[C@@H](S)C[C@H](C=C)B(O)O
C 2.6554 -2.5509 0.5475
C 1.4316 -2.1991 0.9403
C 0.4986 -1.3833 0.1100
S -1.0109 -2.3464 -0.2728
C 0.0681 -0.1090 0.8367
C -0.8125 0.8198 -0.0051
C -0.1127 1.2839 -1.2468
C -0.6326 1.2595 -2.4759
B -1.3666 2.0542 0.8247
O -1.5030 1.9432 2.1735
O -1.7480 3.2174 0.2237
H 3.0359 -2.2620 -0.4237
H 3.3048 -3.1339 1.1840
H 1.0590 -2.5024 1.9127
H 0.9756 -1.1211 -0.8353
H -0.3746 -3.3930 -0.8088
H 0.9780 0.4208 1.1319
H -0.4520 -0.3740 1.7585
H -1.7081 0.2660 -0.3170
H 0.8822 1.7000 -1.1077
H -0.0872 1.6433 -3.3261
H -1.6115 0.8349 -2.6592
H -1.8827 2.7368 2.5578
H -1.5868 3.1954 -0.7230

Rotational constants (GHz): 1.312, 0.510, 0.468

## C#CN1C[C@@H]1[Si](C)(C)C, C7H13NSi

22
C#CN1C[C@@H]1[Si](C)(C)C
C 0.4544 -2.3056 3.3613
C 0.7038 -1.6424 2.3850
N 0.9914 -0.8484 1.3234
C 1.4515 -1.5406 0.1145
C 0.0712 -0.9832 0.1454
Si -0.3870 0.6549 -0.6406
C -1.5381 1.5402 0.5268
C 1.1808 1.6307 -0.8906
C -1.2308 0.3141 -2.2708
H 0.2473 -2.8759 4.2306
H 1.5627 -2.6132 0.1905
H 2.2322 -1.0186 -0.4209
H -0.6983 -1.7365 0.2876
H -1.7994 2.5299 0.1498
H -1.0673 1.6630 1.5027
H -2.4640 0.9815 0.6687
H 1.7508 1.6795 0.0381
H 0.9525 2.6515 -1.2005
H 1.8148 1.1864 -1.6590
H -1.5297 1.2438 -2.7572
H -2.1289 -0.2896 -2.1312
H -0.5700 -0.2214 -2.9536

Rotational constants (GHz): 2.351, 0.807, 0.754

## CN(C)[C@@H]1CSc2nncnc2N[C@H]1C(=O)S(N)(=O)=O, C9H14N6O3S2

34
CN(C)[C@@H]1CSc2nncnc2N[C@H]1C(=O)S(N)(=O)=O
C -0.0438 -2.4822 1.6410
N -0.3357 -2.4366 0.2197
C -1.7184 -2.8103 -0.0262
C 0.0302 -1.2024 -0.4515
C 1.5352 -1.1351 -0.6565
S 2.0435 0.3998 -1.4670
C 2.2715 1.4270 -0.0564
N 3.2547 2.2999 -0.1662
N 3.5366 3.1251 0.8501
C 2.8267 2.9721 1.9557
N 1.7957 2.1453 2.1460
C 1.4645 1.3857 1.1139
N 0.3750 0.5754 1.2966
C -0.4903 0.0890 0.2441
C -0.8864 1.2161 -0.7024
O -0.6382 2.3767 -0.5329
S -2.0237 0.7559 -2.0807
N -2.5769 2.1640 -2.6521
O -3.1050 0.0899 -1.4262
O -1.2787 0.1378 -3.1255
H -0.7093 -1.8374 2.2360
H 0.9820 -2.1822 1.8379
H -0.1771 -3.5043 1.9914
H -1.9131 -2.8303 -1.0964
H -2.4414 -2.1227 0.4384
H -1.8932 -3.8046 0.3808
H -0.4236 -1.2502 -1.4406
H 1.8412 -1.9461 -1.3133
H 2.0856 -1.2345 0.2769
H 3.1062 3.6040 2.7866
H -0.0811 0.7993 2.1678
H -1.4373 -0.1884 0.7175
H -1.8708 2.7062 -3.1298
H -3.1042 2.6983 -1.9767

Rotational constants (GHz): 0.434, 0.253, 0.204

## O=[N+]([O-])c1nc(C2CC2)cs1, C6H6N2O2S

17
O=[N+]([O-])c1nc(C2CC2)cs1
O -3.0773 -1.0490 2.6231
N -2.0112 -1.6281 2.6112
O -1.6818 -2.5633 3.3343
C -1.0006 -1.1931 1.6559
N -1.1841 -0.2174 0.8305
C -0.0553 -0.0470 0.0691
C -0.0432 1.0231 -0.9438
C 1.2332 1.7745 -1.2286
C 0.6908 0.8219 -2.2459
C 0.9596 -0.9271 0.3606
S 0.5047 -1.9949 1.6130
H -0.9643 1.5838 -0.9773
H 2.1076 1.4760 -0.6690
H 1.1529 2.8324 -1.4232
H 0.2385 1.2275 -3.1371
H 1.1969 -0.1231 -2.3779
H 1.9337 -0.9962 -0.0947

Rotational constants (GHz): 2.451, 0.569, 0.479